**Heats of reaction (computed, gas phase, 298.15 K, ±4 kJ/mol)**

reaction: reaction enthalpy (kJ/mol); ΔG (kJ/mol)
CCC=Cc1cccc(NC(C)=O)c1 + hydrogen bromide (Br) → CCCC(Br)c1cccc(NC(C)=O)c1: -59; -11
CC(=O)Nc1oc(-c2ccccc2)cc1Br + chlorine (ClCl) → CC(=O)Nc1oc(-c2ccc(Cl)cc2)cc1Br + hydrogen chloride (Cl): -114; -110
CSC=CC(=O)OCc1ccco1 + nitric acid (O[N+](=O)[O-]) → CSC=CC(=O)OCc1cc([N+](=O)[O-])co1 + water (O): -111; -105